Bond strengths, calculated (gas phase, 298.15 K, ±0.02 eV)

CN(C)N1CCC(Cl)C1

bond  radicals formed                             bond dissociation enthalpy (eV)
C-H   CN(C)N1C[CH]C(Cl)C1 + [H] (hydrogen atom)   4.217
C-H   CN(C)N1CC[C](Cl)C1 + [H] (hydrogen atom)    4.151
C-H   [CH2]N(C)N1CCC(Cl)C1 + [H] (hydrogen atom)  4.037
C-H   CN(C)N1[CH]CC(Cl)C1 + [H] (hydrogen atom)   3.987
C-H   CN(C)N1[CH]C(Cl)CC1 + [H] (hydrogen atom)   3.700
C-Cl  CN(C)N1C[CH]CC1 + [Cl] (chlorine atom)      3.600
C-N   [CH3] (methyl radical) + C[N]N1CCC(Cl)C1    2.724
N-N   C[N]C + ClC1CC[N]C1                         2.329

C=C(C)N1CC1

bond  radicals formed                        bond dissociation enthalpy (eV)
C-H   [CH]=C(C)N1CC1 + [H] (hydrogen atom)   4.910
C-H   C=C(C)N1[CH]C1 + [H] (hydrogen atom)   4.531
C-C   C=[C]N1CC1 + [CH3] (methyl radical)    4.284
C-N   C=[C]C + C1C[N]1                       3.970
C-H   [CH2]C(=C)N1CC1 + [H] (hydrogen atom)  3.895

COc1cc(Br)cc(C2CC2)c1

bond  radicals formed                                  bond dissociation enthalpy (eV)
C-H   COc1[c]c(Br)cc(C2CC2)c1 + [H] (hydrogen atom)    4.958
C-H   COc1cc(Br)[c]c(C2CC2)c1 + [H] (hydrogen atom)    4.958
C-H   COc1[c]c(C2CC2)cc(Br)c1 + [H] (hydrogen atom)    4.926
C-C   COc1c[c]cc(Br)c1 + [CH]1CC1                      4.901
C-H   COc1cc(Br)cc(C2[CH]C2)c1 + [H] (hydrogen atom)   4.701
C-O   C[O] (methoxy radical) + Brc1c[c]cc(C2CC2)c1     4.422
C-H   COc1cc(Br)cc([C]2CC2)c1 + [H] (hydrogen atom)    4.247
C-H   [CH2]Oc1cc(Br)cc(C2CC2)c1 + [H] (hydrogen atom)  4.247
C-Br  COc1c[c]cc(C2CC2)c1 + [Br] (bromine atom)        3.565
C-O   [CH3] (methyl radical) + [O]c1cc(Br)cc(C2CC2)c1  2.859

CC#CCSCCCl

bond  radicals formed                       bond dissociation enthalpy (eV)
C-C   [CH3] (methyl radical) + [C]#CCSCCCl  5.478
C-C   [C]#CC + [CH2]SCCCl                   5.040
C-H   CC#CCSC[CH]Cl + [H] (hydrogen atom)   4.198
C-H   CC#CCS[CH]CCl + [H] (hydrogen atom)   4.028
C-H   [CH2]C#CCSCCCl + [H] (hydrogen atom)  3.945
C-Cl  [CH2]CSCC#CC + [Cl] (chlorine atom)   3.633
C-C   [CH2]SCC#CC + [CH2]Cl                 3.561
C-H   CC#C[CH]SCCCl + [H] (hydrogen atom)   3.555
C-S   CC#CC[S] + [CH2]CCl                   3.253
C-S   [CH2]C#CC + [S]CCCl                   2.682

C#CCCC(C)OC

bond  radicals formed                        bond dissociation enthalpy (eV)
C-H   [C]#CCCC(C)OC + [H] (hydrogen atom)    5.765
C-C   [C]#C + [CH2]CC(C)OC                   5.461
C-H   C#CCCC([CH2])OC + [H] (hydrogen atom)  4.420
C-H   C#CC[CH]C(C)OC + [H] (hydrogen atom)   4.374
C-H   C#CCC[C](C)OC + [H] (hydrogen atom)    4.149
C-H   C#CCCC(C)O[CH2] + [H] (hydrogen atom)  4.136
C-H   C#C[CH]CC(C)OC + [H] (hydrogen atom)   3.900
C-C   C#CC[CH2] + C[CH]OC                    3.776
C-O   C#CCC[CH]C + C[O] (methoxy radical)    3.774
C-C   C#CCC[CH]OC + [CH3] (methyl radical)   3.755
C-O   C#CCCC(C)[O] + [CH3] (methyl radical)  3.634
C-C   C#C[CH2] + [CH2]C(C)OC                 3.495

C=Cc1nc2ccc(S(C)(=O)=O)cc2[nH]1

bond  radicals formed                                            bond dissociation enthalpy (eV)
C-C   [CH]=C (vinyl radical) + CS(=O)(=O)c1ccc2n[c][nH]c2c1      5.316
C-H   C=Cc1nc2ccc(S(C)(=O)=O)[c]c2[nH]1 + [H] (hydrogen atom)    5.006
C-H   C=Cc1nc2[c]cc(S(C)(=O)=O)cc2[nH]1 + [H] (hydrogen atom)    4.992
C-H   C=Cc1nc2c[c]c(S(C)(=O)=O)cc2[nH]1 + [H] (hydrogen atom)    4.971
C-H   [CH]=Cc1nc2ccc(S(C)(=O)=O)cc2[nH]1 + [H] (hydrogen atom)   4.805
C-H   C=[C]c1nc2ccc(S(C)(=O)=O)cc2[nH]1 + [H] (hydrogen atom)    4.652
C-H   [CH2]S(=O)(=O)c1ccc2nc(C=C)[nH]c2c1 + [H] (hydrogen atom)  4.513
N-H   C=CC1=Nc2ccc(S(C)(=O)=O)cc2[N]1 + [H] (hydrogen atom)      4.287
C-S   C=Cc1nc2cc[c]cc2[nH]1 + C[S](=O)=O                         3.663
C-S   C=Cc1nc2ccc([S](=O)=O)cc2[nH]1 + [CH3] (methyl radical)    3.107

CC(C)(C)C1NC1C1CO1

bond  radicals formed                                bond dissociation enthalpy (eV)
C-H   CC(C)(C)C1NC1C1[CH]O1 + [H] (hydrogen atom)    4.552
C-H   CC(C)(C)[C]1NC1C1CO1 + [H] (hydrogen atom)     4.539
C-C   CC(C)(C)C1[CH]N1 + [CH]1CO1                    4.466
C-H   [CH2]C(C)(C)C1NC1C1CO1 + [H] (hydrogen atom)   4.440
C-H   CC(C)(C)C1NC1[C]1CO1 + [H] (hydrogen atom)     4.420
C-H   CC(C)(C)C1N[C]1C1CO1 + [H] (hydrogen atom)     4.418
N-H   CC(C)(C)C1[N]C1C1CO1 + [H] (hydrogen atom)     4.203
C-C   C[C](C)C (tert-butyl radical) + [CH]1NC1C1CO1  4.105
C-C   [CH3] (methyl radical) + C[C](C)C1NC1C1CO1     3.732